Computed tautomeric equilibria (isolated molecules, 298.15 K, ±0.02 eV)

tautomer A                 tautomer B                 ΔH (A to B) (eV)  ΔG (A to B) (eV)
CC(=O)ON1CCC(C(C)(C)C)CC1  C=C(O)ON1CCC(C(C)(C)C)CC1  1.005             1.047
CC(=O)ON1CCC(C(C)=O)CC1    C=C(O)ON1CCC(C(C)=O)CC1    0.979             1.009
CC(=O)ON1CCC(C(C)=O)CC1    C=C(O)C1CCN(OC(C)=O)CC1    0.476             0.503
CC(=O)ON1CCC(C(C)=O)CC1    CC(=O)ON1CCC(=C(C)O)CC1    0.489             0.486
CC(=O)ON1CCC(C(C)=O)CC1    C=C(O)ON1CCC(C(=C)O)CC1    1.436             1.502